Conformers (calculated, gas phase, atoms numbered as in the SMILES, hydrogens last, ±0.1 kcal/mol)

[SiH3]C#CCc1ccc(Cl)cc1

conformer: shape, ΔE (kcal/mol)
1: C3-C4-C5-C6 -89°, 0.00
2: C3-C4-C5-C6 -89°, 0.00

CCc1cc(C(=O)O)ccc1C#Cc1oncc1C(=O)O

1: C1-C2-C3-C4 -97°; C4-C5-C6-O7 -180°; C5-C6-O8-H28 180°; C17-C18-C19-O20 179°; C18-C19-O21-H32 180°, 0.00
2: C1-C2-C3-C4 97°; C4-C5-C6-O7 180°; C5-C6-O8-H28 -180°; C17-C18-C19-O20 -179°; C18-C19-O21-H32 -180°, 1.07
3: C1-C2-C3-C4 -97°; C4-C5-C6-O7 179°; C5-C6-O8-H28 180°; C17-C18-C19-O20 -1°; C18-C19-O21-H32 180°, 1.30

Cc1ccc(Cc2ccccc2)s1

1: C4-C5-C6-C7 113°; C5-C6-C7-C8 130°, 0.00
2: C4-C5-C6-C7 -1°; C5-C6-C7-C8 -84°, 0.02
3: C4-C5-C6-C7 119°; C5-C6-C7-C8 116°, 0.03
4: C4-C5-C6-C7 -128°; C5-C6-C7-C8 -110°, 0.08
5: C4-C5-C6-C7 67°; C5-C6-C7-C8 73°, 0.85